Relaxed molecules: calculated positions (Å); atoms in no particular order

19
C6H12S
H 0.872 -2.137 1.249
H 1.894 -0.693 1.102
H -1.034 -0.897 0.251
C 0.494 -0.146 -1.083
H -0.582 0.592 2.203
H 0.731 -2.303 -1.240
S -0.551 0.046 -2.537
C -1.425 1.827 0.650
H 1.161 0.719 -1.100
C -0.333 0.911 1.189
H 2.306 -1.483 -1.252
C -0.113 -0.315 0.330
H 0.611 1.460 1.260
H -1.276 -1.061 -2.337
C 1.075 -1.253 0.650
H -1.560 2.697 1.292
H -1.184 2.178 -0.352
C 1.290 -1.445 -0.866
H -2.377 1.300 0.590

Bonds of each atom but hydrogen, with their lengths:
C4: S7 1.801, H9 1.092, C12 1.547, C18 1.539
S7: C4 1.801, H14 1.338
C8: C10 1.524, H16 1.090, H17 1.089, H19 1.090
C10: H5 1.092, C8 1.524, C12 1.513, H13 1.094
C12: H3 1.092, C4 1.547, C10 1.513, C15 1.547
C15: H1 1.087, H2 1.090, C12 1.547, C18 1.543
C18: C4 1.539, H6 1.090, H11 1.088, C15 1.543

SMILES: CC[C@@H]1CC[C@H]1S

Atoms in the order of the SMILES: C8, C10, C12, C15, C18, C4, S7

18
C4H6F3NO3Si
H 0.927 1.041 1.416
F -0.053 -1.220 3.821
H 0.035 1.509 -3.643
H 1.451 -0.087 -4.776
F -1.777 -1.279 2.552
C 0.109 0.330 1.479
H 2.609 -0.435 -2.096
C 1.561 -0.154 -2.077
Si 0.537 0.128 -3.641
F -1.796 -0.066 4.337
N 1.120 -0.032 -0.885
H -0.565 -0.843 -3.682
C -0.821 0.509 0.292
H 0.539 -0.668 1.482
O -1.971 0.804 0.358
C -1.053 -0.473 3.330
O -0.597 0.607 2.678
O -0.256 0.332 -0.942

Bonds of each atom but hydrogen, with their lengths:
F2: C16 1.341
F5: C16 1.334
C6: H1 1.086, C13 1.519, H14 1.087, O17 1.419
C8: H7 1.085, Si9 1.891, N11 1.277
Si9: H3 1.469, H4 1.473, C8 1.891, H12 1.469
F10: C16 1.316
N11: C8 1.277, O18 1.424
C13: C6 1.519, O15 1.189, O18 1.369
O15: C13 1.189
C16: F2 1.341, F5 1.334, F10 1.316, O17 1.341
O17: C6 1.419, C16 1.341
O18: N11 1.424, C13 1.369

Double bonds: C8=N11, C13=O15

N11=C8 Z: O18 and Si9 on the same side

SMILES: O=C(COC(F)(F)F)O/N=C\[SiH3]

Atoms in the order of the SMILES: O15, C13, C6, O17, C16, F10, F2, F5, O18, N11, C8, Si9